**Proton affinities, computed (gas phase, 298.15 K, ±0.5 kcal/mol)**

**CS(=O)(=O)CCCBr**

ion formed           atom  proton affinity (kcal/mol)
CS(=O)(=[OH+])CCCBr  O     197.8

**N#CC1CN(F)CCO1**

ion formed          atom  proton affinity (kcal/mol)
N#CC1C[NH+](F)CCO1  N     194.6
[NH+]#CC1CN(F)CCO1  N     187.9
N#CC1CN(F)CC[OH+]1  O     174.4